**Enthalpies of homolysis, calculated (gas phase, 298.15 K, machine-learned potential, ±2 kJ/mol)**

C#CCC(O)=CC(=C)C:

{"bond": "C-H", "radicals_formed": "[C]#CCC(O)=CC(=C)C + hydrogen atom, [H]", "enthalpy_of_homolysis_kj_per_mol": 558.7}
{"bond": "C-C", "radicals_formed": "[CH]=C(O)CC#C + C=[C]C", "enthalpy_of_homolysis_kj_per_mol": 480.5}
{"bond": "C-H", "radicals_formed": "[CH]=C(C)C=C(O)CC#C + hydrogen atom, [H]", "enthalpy_of_homolysis_kj_per_mol": 469.7}
{"bond": "C-O", "radicals_formed": "C#CC[C]=CC(=C)C + hydroxyl radical, [OH]", "enthalpy_of_homolysis_kj_per_mol": 458.4}
{"bond": "C-C", "radicals_formed": "[C]#C + [CH2]C(O)=CC(=C)C", "enthalpy_of_homolysis_kj_per_mol": 452.4}
{"bond": "C-H", "radicals_formed": "C#CCC(O)=[C]C(=C)C + hydrogen atom, [H]", "enthalpy_of_homolysis_kj_per_mol": 441.9}
{"bond": "C-C", "radicals_formed": "C#CCC(O)=C[C]=C + methyl radical, [CH3]", "enthalpy_of_homolysis_kj_per_mol": 376.4}
{"bond": "C-C", "radicals_formed": "C#C[CH2] + C=C(C)C=[C]O", "enthalpy_of_homolysis_kj_per_mol": 375.3}
{"bond": "C-H", "radicals_formed": "C#CCC(O)=CC([CH2])=C + hydrogen atom, [H]", "enthalpy_of_homolysis_kj_per_mol": 373.6}
{"bond": "C-H", "radicals_formed": "C#C[CH]C(O)=CC(=C)C + hydrogen atom, [H]", "enthalpy_of_homolysis_kj_per_mol": 329.5}
{"bond": "O-H", "radicals_formed": "C#CCC([O])=CC(=C)C + hydrogen atom, [H]", "enthalpy_of_homolysis_kj_per_mol": 318.9}

NCc1cc(-c2ccccc2)ccn1:

{"bond": "C-C", "radicals_formed": "NCc1c[c]ccn1 + phenyl radical, [c]1ccccc1", "enthalpy_of_homolysis_kj_per_mol": 491.9}
{"bond": "C-H", "radicals_formed": "NCc1cc(-c2ccccc2)[c]cn1 + hydrogen atom, [H]", "enthalpy_of_homolysis_kj_per_mol": 474.9}
{"bond": "C-H", "radicals_formed": "NCc1cc(-c2cc[c]cc2)ccn1 + hydrogen atom, [H]", "enthalpy_of_homolysis_kj_per_mol": 473.0}
{"bond": "C-H", "radicals_formed": "NCc1cc(-c2c[c]ccc2)ccn1 + hydrogen atom, [H]", "enthalpy_of_homolysis_kj_per_mol": 471.8}
{"bond": "C-H", "radicals_formed": "NCc1[c]c(-c2ccccc2)ccn1 + hydrogen atom, [H]", "enthalpy_of_homolysis_kj_per_mol": 471.4}
{"bond": "C-H", "radicals_formed": "NCc1cc(-c2[c]cccc2)ccn1 + hydrogen atom, [H]", "enthalpy_of_homolysis_kj_per_mol": 471.2}
{"bond": "C-H", "radicals_formed": "NCc1cc(-c2ccccc2)c[c]n1 + hydrogen atom, [H]", "enthalpy_of_homolysis_kj_per_mol": 448.5}
{"bond": "N-H", "radicals_formed": "[NH]Cc1cc(-c2ccccc2)ccn1 + hydrogen atom, [H]", "enthalpy_of_homolysis_kj_per_mol": 416.7}
{"bond": "C-C", "radicals_formed": "[CH2]N + [c]1cc(-c2ccccc2)ccn1", "enthalpy_of_homolysis_kj_per_mol": 387.1}
{"bond": "C-H", "radicals_formed": "N[CH]c1cc(-c2ccccc2)ccn1 + hydrogen atom, [H]", "enthalpy_of_homolysis_kj_per_mol": 321.3}
{"bond": "C-N", "radicals_formed": "amino radical, [NH2] + [CH2]c1cc(-c2ccccc2)ccn1", "enthalpy_of_homolysis_kj_per_mol": 314.5}

CCc1cscc1Br:

{"bond": "C-H", "radicals_formed": "CCc1cs[c]c1Br + hydrogen atom, [H]", "enthalpy_of_homolysis_kj_per_mol": 498.3}
{"bond": "C-H", "radicals_formed": "CCc1[c]scc1Br + hydrogen atom, [H]", "enthalpy_of_homolysis_kj_per_mol": 491.5}
{"bond": "C-C", "radicals_formed": "ethyl radical, [CH2]C + Brc1[c]csc1", "enthalpy_of_homolysis_kj_per_mol": 450.3}
{"bond": "C-H", "radicals_formed": "[CH2]Cc1cscc1Br + hydrogen atom, [H]", "enthalpy_of_homolysis_kj_per_mol": 426.6}
{"bond": "C-H", "radicals_formed": "C[CH]c1cscc1Br + hydrogen atom, [H]", "enthalpy_of_homolysis_kj_per_mol": 367.6}
{"bond": "C-Br", "radicals_formed": "CCc1[c]csc1 + bromine atom, [Br]", "enthalpy_of_homolysis_kj_per_mol": 352.9}
{"bond": "C-C", "radicals_formed": "methyl radical, [CH3] + [CH2]c1cscc1Br", "enthalpy_of_homolysis_kj_per_mol": 328.6}